## Geometry and vibrations (calculated, isolated molecules, Å, at the energy minimum)

### C#C[C@H]1CC[C@@H](OC(C)=O)C[C@H]1CC, C12H18O2

32
C12H18O2
H -0.70 0.38 2.57
H 3.67 -0.18 1.64
H 2.72 -0.24 -0.65
H -1.77 -0.89 0.58
H -0.35 2.09 2.40
H -2.37 1.45 1.07
H 3.06 -1.81 1.96
C -1.38 -0.08 -0.05
C 1.00 -0.54 0.60
C -3.72 -0.73 -2.83
C 2.07 2.76 -0.07
C 1.04 0.78 1.39
C -2.83 -1.04 -1.66
C 3.42 -1.14 1.17
H -4.22 -1.63 -3.16
H 4.34 -1.55 0.77
H -3.12 -0.31 -3.64
H 2.48 3.55 -0.65
H -1.07 2.03 0.02
H -4.46 0.03 -2.54
O -2.62 -2.14 -1.23
C 2.37 -0.97 0.08
C 1.61 1.87 0.59
C -0.00 -0.45 -0.55
O -2.29 0.08 -1.16
H 1.67 0.64 2.26
C -0.38 1.15 1.86
H 0.33 0.31 -1.26
H -0.05 -1.41 -1.08
H 0.65 -1.31 1.30
H 2.25 -1.92 -0.45
C -1.37 1.23 0.71

Harmonic vibrations (cm^-1): 45, 53, 62, 72, 85, 133, 141, 148, 207, 235, 251, 287, 301, 320, 362, 398, 435, 460, 494, 532, 592, 612, 640, 646, 648, 666, 779, 812, 837, 883, 914, 931, 955, 968, 985, 1014, 1048, 1057, 1071, 1073, 1092, 1119, 1126, 1146, 1174, 1200, 1242, 1269, 1279, 1287, 1305, 1316, 1339, 1351, 1364, 1374, 1400, 1401, 1405, 1406, 1418, 1423, 1481, 1487, 1488, 1492, 1496, 1507, 1509, 1517, 1793, 2164, 3000, 3031, 3033, 3034, 3036, 3046, 3055, 3064, 3066, 3073, 3095, 3097, 3102, 3108, 3118, 3141, 3181, 3460
Zero-point energy: 174.8 kcal/mol
Entropy at 298.15 K (vibrations below 60 cm^-1 counted as 60): 514.5 J/(mol K)
Rotational constants (GHz): 1.152, 0.391, 0.344

### C#CCOC[SiH3], C4H8OSi

14
C4H8OSi
C -0.28 0.67 1.54
H 0.24 -2.37 -2.49
H -1.11 1.08 2.10
Si -0.76 -1.61 -1.72
H 0.90 -0.08 -0.69
O -0.84 -0.03 0.44
H 0.63 -1.49 0.34
H -1.40 -0.61 -2.59
H 2.03 3.40 0.48
C 0.12 -0.75 -0.30
C 1.38 2.62 0.78
C 0.63 1.74 1.13
H -1.78 -2.54 -1.20
H 0.26 -0.03 2.19

Harmonic vibrations (cm^-1): 52, 97, 157, 179, 215, 314, 345, 526, 584, 602, 641, 681, 784, 880, 923, 939, 959, 960, 977, 1052, 1144, 1244, 1284, 1343, 1391, 1486, 1491, 2173, 2250, 2267, 2272, 2980, 3011, 3030, 3112, 3464
Zero-point energy: 65.5 kcal/mol
Entropy at 298.15 K (vibrations below 60 cm^-1 counted as 60): 370.0 J/(mol K)
Rotational constants (GHz): 7.326, 1.250, 1.130

### CC(=O)N(O)c1onnc1O, C4H5N3O4

16
C4H5N3O4
N -2.75 0.93 -1.85
O -2.18 0.92 -0.54
C 0.83 -0.63 0.61
O -0.23 1.35 1.34
O 1.03 -1.47 -0.26
H 1.01 -0.57 2.74
C 1.65 -0.52 1.86
H 2.37 -1.32 1.86
N -1.92 0.41 -2.64
C -0.95 0.40 -0.69
C -0.77 0.06 -1.99
H -1.05 1.25 1.83
H 0.74 -1.01 -1.97
N -0.20 0.26 0.47
O 0.25 -0.49 -2.64
H 2.15 0.45 1.88

Harmonic vibrations (cm^-1): 60, 85, 138, 152, 207, 267, 286, 318, 336, 366, 400, 516, 577, 590, 638, 657, 665, 707, 716, 740, 926, 995, 1041, 1063, 1118, 1188, 1263, 1341, 1390, 1415, 1437, 1465, 1485, 1487, 1490, 1706, 1733, 3068, 3143, 3185, 3562, 3767
Zero-point energy: 68.2 kcal/mol
Entropy at 298.15 K (vibrations below 60 cm^-1 counted as 60): 412.8 J/(mol K)
Rotational constants (GHz): 2.092, 0.923, 0.672

### C[C@H](c1ccccc1)c1c(C#N)nnc(F)c1CBr, C14H11BrFN3

30
C14H11BrFN3
H -0.31 -2.05 3.77
C 0.76 -0.69 -0.60
C 0.15 0.45 -1.38
C 0.91 1.14 -2.35
C -2.17 0.34 -0.30
C -1.52 1.96 -2.07
C 0.64 -0.50 0.90
H 1.83 -0.68 -0.82
H -1.73 -0.26 0.49
Br -3.41 -0.83 -1.25
C 1.05 0.72 1.46
H 0.37 -2.09 -2.20
H 1.29 1.88 3.24
F -2.75 2.43 -1.96
H 1.44 1.50 0.82
C 0.97 0.94 2.83
N 0.48 2.15 -3.10
C 2.28 0.76 -2.59
C 0.47 -0.06 3.67
C 0.23 -2.03 -1.12
H -2.79 1.12 0.13
H -0.84 -2.15 -0.92
H 0.41 0.11 4.73
C 0.15 -1.49 1.75
C -1.16 0.89 -1.24
N -0.77 2.57 -2.95
C 0.07 -1.27 3.12
H -0.17 -2.44 1.35
N 3.38 0.43 -2.75
H 0.76 -2.86 -0.66

Harmonic vibrations (cm^-1): 21, 39, 43, 62, 67, 98, 123, 132, 174, 207, 226, 276, 282, 295, 312, 355, 410, 428, 436, 447, 477, 505, 536, 580, 591, 626, 634, 656, 677, 705, 713, 734, 768, 800, 831, 860, 861, 931, 937, 992, 1010, 1012, 1019, 1030, 1054, 1082, 1092, 1126, 1176, 1185, 1196, 1208, 1232, 1240, 1267, 1276, 1317, 1343, 1357, 1366, 1411, 1420, 1436, 1483, 1492, 1506, 1512, 1534, 1593, 1603, 1631, 1652, 2288, 3046, 3056, 3126, 3130, 3133, 3165, 3186, 3195, 3204, 3209, 3212
Zero-point energy: 139.6 kcal/mol
Entropy at 298.15 K (vibrations below 60 cm^-1 counted as 60): 558.0 J/(mol K)
Rotational constants (GHz): 0.323, 0.279, 0.193

### COC(=O)c1cccc(C#N)n1, C8H6N2O2

18
C8H6N2O2
H -2.74 -1.95 1.82
H 2.81 1.32 -2.43
C 1.38 0.53 -0.40
C 0.22 -0.18 0.23
C 0.48 -1.06 1.27
H -0.43 -2.41 2.68
O 1.03 1.35 -1.38
H 1.50 -1.21 1.59
H 1.68 2.66 -2.76
C -2.02 -0.57 0.35
H 2.65 2.64 -1.26
C -1.87 -1.47 1.40
C -3.34 -0.29 -0.17
C -0.59 -1.72 1.87
O 2.52 0.34 -0.04
C 2.12 2.04 -1.99
N -1.00 0.08 -0.24
N -4.41 -0.09 -0.54

Harmonic vibrations (cm^-1): 37, 104, 104, 142, 157, 192, 206, 330, 357, 380, 436, 441, 500, 581, 590, 674, 740, 781, 792, 852, 909, 954, 1007, 1017, 1022, 1104, 1168, 1180, 1186, 1226, 1246, 1290, 1363, 1447, 1476, 1495, 1498, 1506, 1620, 1630, 1778, 2289, 3068, 3151, 3189, 3206, 3221, 3230
Zero-point energy: 81.3 kcal/mol
Entropy at 298.15 K (vibrations below 60 cm^-1 counted as 60): 425.7 J/(mol K)
Rotational constants (GHz): 1.718, 0.615, 0.454

### N#CC[C@H]1C(=O)NC(=O)[C@@H]1CN, C7H9N3O2

21
C7H9N3O2
H 0.86 -0.68 -0.90
H -1.33 0.13 0.99
O -0.12 2.71 1.03
C 0.73 -0.06 1.60
H -2.16 -1.21 -1.00
H 2.77 -0.21 1.56
H 0.71 -1.14 1.74
N -0.72 -3.43 0.69
C -0.91 -2.61 -0.10
H 2.22 1.30 1.31
H 0.47 0.40 2.56
C -0.18 -0.36 -0.79
C -0.26 1.80 0.25
O -0.56 0.62 -2.99
N 2.05 0.33 1.11
H -0.39 2.84 -1.58
H -0.96 -1.91 -2.07
C -0.40 0.74 -1.81
C -0.33 0.32 0.57
C -1.12 -1.53 -1.07
N -0.37 1.94 -1.12

Harmonic vibrations (cm^-1): 39, 70, 94, 124, 138, 171, 228, 256, 283, 325, 368, 401, 471, 552, 573, 609, 638, 658, 687, 749, 839, 853, 898, 920, 961, 972, 1004, 1081, 1112, 1140, 1189, 1193, 1216, 1267, 1295, 1318, 1342, 1360, 1374, 1378, 1398, 1424, 1480, 1509, 1664, 1801, 1844, 2299, 3035, 3046, 3057, 3067, 3108, 3120, 3517, 3606, 3623
Zero-point energy: 104.0 kcal/mol
Entropy at 298.15 K (vibrations below 60 cm^-1 counted as 60): 443.0 J/(mol K)
Rotational constants (GHz): 1.179, 0.841, 0.571